Bond strengths (calculated, isolated molecules, 298.15 K, some bonds left out, ±2 kJ/mol):

**CN(C)N1CC(CN)CC1=O**

bond: radicals formed | bond dissociation enthalpy (kJ/mol)
C-N: [CH3] (methyl radical) + C[N]N1CC(CN)CC1=O | 281
N-N: C[N]C + NCC1C[N]C(=O)C1 | 291
C-C: CN(C)N1C[CH]CC1=O + [CH2]N | 339
C-N: [CH2]C1CC(=O)N(N(C)C)C1 + [NH2] (amino radical) | 361
C-H: [CH2]N(C)N1CC(CN)CC1=O + [H] (hydrogen atom) | 403
C-H: CN(C)N1[CH]C(CN)CC1=O + [H] (hydrogen atom) | 388
C-H: CN(C)N1C[C](CN)CC1=O + [H] (hydrogen atom) | 406
C-H: CN(C)N1CC([CH]N)CC1=O + [H] (hydrogen atom) | 387
N-H: CN(C)N1CC(C[NH])CC1=O + [H] (hydrogen atom) | 419
C-H: CN(C)N1CC(CN)[CH]C1=O + [H] (hydrogen atom) | 400

**CSC1CC(C#N)C(=O)O1**

C-S: [CH3] (methyl radical) + N#CC1CC([S])OC1=O | 323
C-S: C[S] + N#CC1C[CH]OC1=O | 305
C-C: CSC1C[CH]C(=O)O1 + [C]#N | 461
C-H: [CH2]SC1CC(C#N)C(=O)O1 + [H] (hydrogen atom) | 401
C-H: CS[C]1CC(C#N)C(=O)O1 + [H] (hydrogen atom) | 394
C-H: CSC1[CH]C(C#N)C(=O)O1 + [H] (hydrogen atom) | 422
C-H: CSC1C[C](C#N)C(=O)O1 + [H] (hydrogen atom) | 370

**CC(=O)NC(=S)Cc1ccc(C#N)cc1**

C-C: [CH3] (methyl radical) + N#Cc1ccc(CC(=S)N[C]=O)cc1 | 373
C-N: C[C]=O (acetyl radical) + N#Cc1ccc(CC([NH])=S)cc1 | 345
C-N: CC([NH])=O + N#Cc1ccc(C[C]=S)cc1 | 420
C-C: CC(=O)N[C]=S + [CH2]c1ccc(C#N)cc1 | 293
C-C: [CH2]C(=S)NC(C)=O + N#Cc1cc[c]cc1 | 376
C-C: CC(=O)NC(=S)Cc1cc[c]cc1 + [C]#N | 562
C-H: [CH2]C(=O)NC(=S)Cc1ccc(C#N)cc1 + [H] (hydrogen atom) | 410
N-H: CC(=O)[N]C(=S)Cc1ccc(C#N)cc1 + [H] (hydrogen atom) | 369
C-H: CC(=O)NC(=S)[CH]c1ccc(C#N)cc1 + [H] (hydrogen atom) | 346
C-H: CC(=O)NC(=S)Cc1[c]cc(C#N)cc1 + [H] (hydrogen atom) | 476
C-H: CC(=O)NC(=S)Cc1c[c]c(C#N)cc1 + [H] (hydrogen atom) | 479

**FC(F)(F)c1cccc2cc[nH]c12**

C-F: [F] (fluorine atom) + F[C](F)c1cccc2cc[nH]c12 | 496
C-C: F[C](F)F + [c]1cccc2cc[nH]c12 | 469
C-H: FC(F)(F)c1[c]ccc2cc[nH]c12 + [H] (hydrogen atom) | 478
C-H: FC(F)(F)c1c[c]cc2cc[nH]c12 + [H] (hydrogen atom) | 476
C-H: FC(F)(F)c1cc[c]c2cc[nH]c12 + [H] (hydrogen atom) | 474
C-H: FC(F)(F)c1cccc2[c]c[nH]c12 + [H] (hydrogen atom) | 503
C-H: FC(F)(F)c1cccc2c[c][nH]c12 + [H] (hydrogen atom) | 498
N-H: FC(F)(F)c1cccc2c1[N]C=C2 + [H] (hydrogen atom) | 400

**CP(C)CSC(=O)CCCO**

C-P: [CH3] (methyl radical) + C[P]CSC(=O)CCCO | 313
C-P: C[P]C + [CH2]SC(=O)CCCO | 282
C-S: [CH2]P(C)C + O=C([S])CCCO | 305
C-S: CP(C)C[S] + O=[C]CCCO | 314
C-C: CP(C)CS[C]=O + [CH2]CCO | 350
C-C: [CH2]C(=O)SCP(C)C + [CH2]CO | 355
C-C: [CH2]CC(=O)SCP(C)C + [CH2]O | 367
C-O: [CH2]CCC(=O)SCP(C)C + [OH] (hydroxyl radical) | 398
C-H: [CH2]P(C)CSC(=O)CCCO + [H] (hydrogen atom) | 409
C-H: CP(C)[CH]SC(=O)CCCO + [H] (hydrogen atom) | 382
C-H: CP(C)CSC(=O)[CH]CCO + [H] (hydrogen atom) | 393
C-H: CP(C)CSC(=O)C[CH]CO + [H] (hydrogen atom) | 407
C-H: CP(C)CSC(=O)CC[CH]O + [H] (hydrogen atom) | 384
O-H: CP(C)CSC(=O)CCC[O] + [H] (hydrogen atom) | 439

**O=C(C1CC2CSCNC2C1)C1(S)CCCC1**

C-C: O=[C]C1(S)CCCC1 + [CH]1CC2CSCNC2C1 | 339
C-C: O=[C]C1CC2CSCNC2C1 + S[C]1CCCC1 | 319
C-S: O=C([C]1CCCC1)C1CC2CSCNC2C1 + [SH] (sulfanyl radical) | 256
C-H: O=C([C]1CC2CSCNC2C1)C1(S)CCCC1 + [H] (hydrogen atom) | 367
C-H: O=C(C1[CH]C2CSCNC2C1)C1(S)CCCC1 + [H] (hydrogen atom) | 412
C-H: O=C(C1C[C]2CSCNC2C1)C1(S)CCCC1 + [H] (hydrogen atom) | 404
C-H: O=C(C1CC2[CH]SCNC2C1)C1(S)CCCC1 + [H] (hydrogen atom) | 395
C-H: O=C(C1CC2CS[CH]NC2C1)C1(S)CCCC1 + [H] (hydrogen atom) | 375
N-H: O=C(C1CC2CSC[N]C2C1)C1(S)CCCC1 + [H] (hydrogen atom) | 398
C-H: O=C(C1C[C]2NCSCC2C1)C1(S)CCCC1 + [H] (hydrogen atom) | 396
C-H: O=C(C1[CH]C2NCSCC2C1)C1(S)CCCC1 + [H] (hydrogen atom) | 410
S-H: O=C(C1CC2CSCNC2C1)C1([S])CCCC1 + [H] (hydrogen atom) | 363
C-H: O=C(C1CC2CSCNC2C1)C1(S)[CH]CCC1 + [H] (hydrogen atom) | 400
C-H: O=C(C1CC2CSCNC2C1)C1(S)C[CH]CC1 + [H] (hydrogen atom) | 405

**CC(C)C1CC(Cc2ccccc2)CO1**

C-C: [CH3] (methyl radical) + C[CH]C1CC(Cc2ccccc2)CO1 | 375
C-C: C[CH]C (isopropyl radical) + [CH]1CC(Cc2ccccc2)CO1 | 353
C-C: CC(C)C1C[CH]CO1 + [CH2]c1ccccc1 (benzyl radical) | 317
C-C: [CH2]C1COC(C(C)C)C1 + [c]1ccccc1 (phenyl radical) | 430
C-H: [CH2]C(C)C1CC(Cc2ccccc2)CO1 + [H] (hydrogen atom) | 426
C-H: C[C](C)C1CC(Cc2ccccc2)CO1 + [H] (hydrogen atom) | 409
C-H: CC(C)[C]1CC(Cc2ccccc2)CO1 + [H] (hydrogen atom) | 390
C-H: CC(C)C1[CH]C(Cc2ccccc2)CO1 + [H] (hydrogen atom) | 411
C-H: CC(C)C1C[C](Cc2ccccc2)CO1 + [H] (hydrogen atom) | 404
C-H: CC(C)C1CC([CH]c2ccccc2)CO1 + [H] (hydrogen atom) | 369
C-H: CC(C)C1CC(Cc2[c]cccc2)CO1 + [H] (hydrogen atom) | 470
C-H: CC(C)C1CC(Cc2c[c]ccc2)CO1 + [H] (hydrogen atom) | 471
C-H: CC(C)C1CC(Cc2cc[c]cc2)CO1 + [H] (hydrogen atom) | 473
C-H: CC(C)C1CC(Cc2ccccc2)[CH]O1 + [H] (hydrogen atom) | 390

**CC(=O)NC1CCCC(S(C)(=O)=O)O1**

C-C: [CH3] (methyl radical) + CS(=O)(=O)C1CCCC(N[C]=O)O1 | 373
C-N: C[C]=O (acetyl radical) + CS(=O)(=O)C1CCCC([NH])O1 | 408
C-N: CC([NH])=O + CS(=O)(=O)C1CCC[CH]O1 | 413
C-S: CC(=O)NC1CCC[CH]O1 + C[S](=O)=O | 293
C-S: CC(=O)NC1CCCC([S](=O)=O)O1 + [CH3] (methyl radical) | 298
C-H: [CH2]C(=O)NC1CCCC(S(C)(=O)=O)O1 + [H] (hydrogen atom) | 411
N-H: CC(=O)[N]C1CCCC(S(C)(=O)=O)O1 + [H] (hydrogen atom) | 454
C-H: CC(=O)N[C]1CCCC(S(C)(=O)=O)O1 + [H] (hydrogen atom) | 408
C-H: CC(=O)NC1C[CH]CC(S(C)(=O)=O)O1 + [H] (hydrogen atom) | 415
C-H: CC(=O)NC1CCC[C](S(C)(=O)=O)O1 + [H] (hydrogen atom) | 393
C-H: [CH2]S(=O)(=O)C1CCCC(NC(C)=O)O1 + [H] (hydrogen atom) | 437